## Molecules heated until they break, 1.5 ps at each temperature, computed

SMILES	first breaks at (K)	bonds broken	pieces
O=C(NC#C[SiH3])c1ccc(-c2cc3ccc4cccc5ccc(c2[N+](=O)[O-])c3c45)cc1	2500	C–N	C23H12NO3 and C2H4NSi
CC(C)(C#N)C12C3C4C5C3C1(C(C)(C)C#N)C5(C(C)(C)C#N)C42	3200	5 C–C	C18H17N3 and 2 CH3
ONO[PH]1=N[PH](ONO)=NP(ONO)(ONO)=N1	3200	N=P, 3 N–O, O–H, 2 O–P and P–H	P3H2N3O3, H2NO2, 2 H2NO, HNO and H
BOOc1ccc(C#C[N+](=O)[O-])cc1NO	1000	O–H and O–O	C8H5N2O4 and BH2O
O=C(O)C#CCCCC#CC(=O)O	4000	3 C–C	C5H5O2 and C4H3O2
C=CC(=O)c1ccc(C(C)(C)N2B(ONNP)NB(OSS)N(NO)B2C(=O)OOC(C)(C)C)cc1	2500	B–C, B–N, C–C, N–H, 2 N–O, N–P and O–O	C12H15B3N4O3S2, C3H6O, H2N2, CH3, H2P and 2 other small pieces
COPC(C)(C)C1CCCC(NNC#N)C1	3200	C–C, C–P and N–N	C9H17N, CH4OP and CHN2
Nc1ccc(NC(=O)C2CC23CC3C23CC(C[SiH3])(C2)C3)cc1	3200	5 C–C	C9H14Si and C9H10N2O
Cl/N=N/C#CSC12CC3CC(SC#C/N=N/Cl)(C1)CC(SC#C/N=N/Cl)(C3)C2	1800	Cl–N and 2 C–S	C12H13ClN2S, C2ClN2S, C2N2S and Cl
CC12CC(C34CC(CC5CC56CC6CC56CC(C78CC(C)(C7)C8)(C5)C6)(C3)C4)(C1)C2	4000	15 C–C and 3 C–H	C11H14, C8H10, C6H8, C3H4, CH3 and H
CC(C)(Cc1ccccc1PCl)C1CC1	3200	C–C and P–H	C12H15ClP and CH3
O=C(NC(=O)C12CC(C/N=N/C3CCCCC3)(C1)C2)OC(F)(F)F	2500	2 C–C and 2 C–N	C9H9F3NO3, C6H11 and N2 (nitrogen)

| SMILES | first breaks at (K) | bonds broken | pieces |
| --- | --- | --- | --- |
| C=Cc1ccc(C#CC#CC23CC(C2)C3)cc1 | none up to 4000 | none | C17H14 |
| O=C(O)C12CC3CC(C1)CC(C(=O)c1ccc(C[SiH3])cc1)(C3)C2 | 4000 | 3 C–C, C–H and C–Si | C11H14O2, C7H6, H3Si, CO and H |
| Cc1cc2ccc3ccc(C)c4ccc(c1)c2c34 | none up to 4000 | none | C18H14 |
| CO/C=C/c1ccc(-c2cc(C(=O)OOOC3CC3)c3ccc4ccc(C(=O)NC56CC(C(C)(C)C7CC7)(C5)C6)c5ccc2c3c45)cc1 | 1800 | C–C and O–O | C38H34NO5 and C3H5O |
| BrCC1CC12CC2CBr | 4000 | 2 Br–C and 2 C–C | C7H10 and 2 Br |
| O=C(OC(=O)C(=O)O)S[SiH](SC(=O)OC(=O)C(=O)O)[Si](SC(=O)OC(=O)C(=O)O)(SC(=O)OC(=O)C(=O)O)SC(=O)OC(=O)C(=O)O | 3200 | 4 C–C, 6 C–O, 3 C–S, 2 O–H and 2 S–Si | C3H3O5S4Si2, COS, 6 CO2 (carbon dioxide), 5 CO, 2 HO and H |
| CC(C)(N)PSS[PH]1=NP(C=CC23CC(S)(C2)C3)(C23CC(/C=C/C45CC6CC(CC(C6)C4)C5)(C2)C3)=N[PH](C2CC2)=N1 | 4000 | 6 C–C, 7 C–H, 3 C–P, N–P, 2 P–H and P–S | C14H18, C7H10N3P3S, C3H8N, C3H4, C3H2 and 5 other small pieces |
| SPP1(PS)=NP(PS)(PS)=NP(PS)(PS)=N1 | 2500 | P–P and S–H | P8H11N3S5 and PHS |

| SMILES | first breaks at (K) | bonds broken | pieces |
| --- | --- | --- | --- |
| CCC(=O)OC12CC(c3ccc(NSSC(F)(F)F)cc3)(C1)C2 | 2500 | S–S | C14H16NO2S and CF3S |
| C=COC(=O)C(C(=O)OC=C)(C(=O)OC=C)C(=O)OC=C | 4000 | C–C, C–H and 3 C–O | C8H6O5, C2H3O, C2H2O, CO (carbon monoxide) and H |
| Clc1ccc2c(c1)C1c3ccccc3C2c2cc(Cl)ccc21 | none up to 4000 | none | C20H12Cl2 |
| ONPOON=NC1CC12CC2c1ccccc1 | 1800 | O–O | C11H11N2O and PH3NO2 |
| C=CC[SiH2]C(C)(C)/N=N/S | 2500 | C–N and N–S | C6H13Si, N2 (nitrogen) and HS |
| c1ccc([SiH]2O[SiH2]O[SiH](C3CC3)O2)cc1 | none up to 4000 | none | C9H14O3Si3 |
| CO/N=N/C12CC(C3CC(N=NC(C)(C)C)CC(C(C)(C)C45CC(C#N)(C4)C5)C3)(C1)C2 | 2500 | 3 C–C, 3 C–N and N–O | C20H27N, C4H9, CH3O and 2 N2 |
| BrC12C3(Br)C4(Br)C1(Br)C1(Br)C2(Br)C3(Br)C41Br | 4000 | 4 Br–C and 6 C–C | C5Br4, C3Br3 and Br |
| FC(F)(F)C12CC(C(F)(F)F)(C1)C2 | 4000 | 4 C–C and C–H | C3HF3, C3H4, CF3 and H |
| CC12CC(C)(C1)C2 | none up to 4000 | none | C7H12 |
| CC(C)(C)C1CC12CC2C(=O)NBr | 4000 | 2 C–C and C–N | C10H15O and HNBr |
| B/C=C/SNC1COC(c2ccc(C)cc2)COC(C#CCl)CO1 | 3200 | 2 C–C, 3 C–O and N–S | C9H10, C2H4BS, C3HClO, CH2N and 2 CH2O |

| SMILES | first breaks at (K) | bonds broken | pieces |
| --- | --- | --- | --- |
| O=C(N[N+](=O)[O-])C1COC(SS[SiH2]Cl)COCCO1 | 3200 | C–C, C–N, 2 C–O and C–S | C4H6O3, SiH2S2Cl, C2H4, HN2O2 and CO (carbon monoxide) |
| BBC12CC(C3COC(C45CC(BB)(C4)C5)COC(C45CC(BB)(C4)C5)CO3)(C1)C2 | 3200 | 2 B–C, 4 B–H and 3 C–C | C21H35B6O3 and H |
| NOC#C[SiH]1O[SiH2]O[SiH](C#CON)O1 | 2500 | 2 N–O and Si–H | C4H3O5Si3, 2 H2N and H |
| CSc1ccc([Si](C=CS)(NC23CC(C4CCCCC4)(C2)C3)C(=O)O)cc1 | 4000 | C=O, 4 C–C, 2 C–H, C–Si and O–H | C14H17NOS2Si, C6H12 and CO |
| c1ccc(OOC23CC(OOc4ccccc4)(C2)C3)cc1 | 1800 | 2 C–C and 2 O–O | C5H6O2 and 2 C6H5O |
| N#COC1COCCOC(OC#N)CO1 | 3200 | C–O | C7H10NO4 and CNO |
| O=[N+]([O-])c1ccc(C(c2ccc([N+](=O)[O-])cc2)c2ccc([N+](=O)[O-])cc2)cc1 | 4000 | 2 C~C, C–H, 3 C–N and N–O | C19H13, 2 NO2, NO and O |
| Cl/N=N/N[SiH](N/N=N/Cl)N/N=N/Cl | 2500 | 2 Cl–N and 2 N–N | SiH4N5Cl, 2 N2 and 2 Cl |